## Geometry (computed, isolated molecules, Å, at the energy minimum)

### C=CCS/C=C\CC(C)=O, C8H12OS

22
C8H12OS
C 2.27 2.62 1.69
C 1.03 2.69 1.21
C -0.12 1.94 1.78
S -0.83 0.75 0.60
C 0.54 -0.33 0.39
C 0.43 -1.59 -0.02
C -0.85 -2.30 -0.34
C -1.05 -2.36 -1.84
C -1.54 -1.09 -2.50
O -0.81 -3.36 -2.47
H 3.08 3.18 1.25
H 2.50 2.00 2.55
H 0.82 3.31 0.35
H 0.16 1.41 2.69
H -0.95 2.60 2.02
H 1.51 0.12 0.58
H 1.35 -2.15 -0.17
H -1.69 -1.77 0.13
H -0.82 -3.33 0.03
H -1.53 -1.21 -3.58
H -2.56 -0.88 -2.16
H -0.92 -0.25 -2.20

Rotational constants (GHz): 2.756, 0.470, 0.450

### C=CCS/C=C\CF, C6H9FS

17
C6H9FS
C -2.45 -1.77 0.20
C -1.24 -2.06 -0.29
C -0.55 -1.25 -1.33
S 1.00 -0.52 -0.72
C 0.37 0.53 0.52
C 0.98 1.65 0.93
C 2.24 2.20 0.35
F 2.14 3.58 0.26
H -2.91 -2.38 0.96
H -3.00 -0.91 -0.16
H -0.69 -2.92 0.09
H -0.24 -1.87 -2.17
H -1.20 -0.46 -1.71
H -0.53 0.19 1.00
H 0.55 2.21 1.75
H 3.10 1.98 0.98
H 2.41 1.80 -0.65

Rotational constants (GHz): 4.243, 0.685, 0.624

### C=CCS/C=C/COC, C7H12OS

21
C7H12OS
C -2.36 2.15 0.01
C -1.42 2.56 0.86
C -0.86 1.71 1.94
S 0.91 1.36 1.70
C 0.84 0.44 0.22
C 1.72 -0.52 -0.09
C 1.73 -1.20 -1.42
O 1.64 -2.61 -1.31
C 0.37 -3.03 -0.85
H -2.79 1.16 0.08
H -2.74 2.80 -0.77
H -1.00 3.56 0.76
H -1.41 0.77 2.03
H -0.90 2.22 2.90
H 0.08 0.74 -0.49
H 2.48 -0.82 0.63
H 0.92 -0.81 -2.05
H 2.68 -1.02 -1.93
H -0.42 -2.68 -1.53
H 0.16 -2.65 0.15
H 0.38 -4.11 -0.83

Rotational constants (GHz): 2.197, 0.602, 0.526

### C=CCS/C=C/Cc1ccccc1, C12H14S

27
C12H14S
C -2.41 0.90 -1.23
C -2.23 0.05 -2.25
C -1.09 0.13 -3.20
S 0.06 -1.27 -3.02
C 0.63 -0.95 -1.40
C 1.83 -1.32 -0.95
C 2.29 -1.13 0.47
C 1.32 -0.34 1.31
C 1.38 1.05 1.34
C 0.46 1.79 2.07
C -0.54 1.14 2.79
C -0.61 -0.25 2.77
C 0.32 -0.98 2.04
H -1.72 1.72 -1.06
H -3.23 0.79 -0.55
H -2.92 -0.78 -2.39
H -1.43 0.07 -4.24
H -0.54 1.06 -3.08
H -0.09 -0.46 -0.75
H 2.52 -1.81 -1.62
H 3.26 -0.63 0.46
H 2.46 -2.11 0.93
H 2.15 1.56 0.77
H 0.52 2.87 2.08
H -1.26 1.72 3.36
H -1.38 -0.76 3.33
H 0.26 -2.06 2.02

Rotational constants (GHz): 1.002, 0.464, 0.363

### C=CCS/C=C/Cl, C5H7ClS

14
C5H7ClS
C -1.06 -1.71 -0.96
C 0.23 -1.58 -0.66
C 1.05 -0.38 -1.02
S 1.59 0.54 0.45
C 0.04 1.04 1.08
C -0.13 2.26 1.58
Cl -1.61 2.73 2.35
H -1.58 -0.94 -1.52
H -1.62 -2.58 -0.67
H 0.74 -2.35 -0.10
H 0.50 0.29 -1.68
H 1.98 -0.67 -1.51
H -0.75 0.30 1.10
H 0.62 3.03 1.57

Rotational constants (GHz): 3.038, 0.809, 0.660

### C=CCS/C=C/F, C5H7FS

14
C5H7FS
C 1.30 1.70 0.52
C -0.02 1.58 0.66
C -0.92 1.07 -0.41
S -1.66 -0.53 0.04
C -0.22 -1.52 0.13
C -0.14 -2.63 -0.59
F 0.90 -3.47 -0.46
H 1.79 1.45 -0.42
H 1.92 2.07 1.32
H -0.49 1.83 1.61
H -0.39 0.96 -1.35
H -1.78 1.72 -0.56
H 0.57 -1.25 0.82
H -0.87 -2.97 -1.31

Rotational constants (GHz): 3.373, 1.173, 0.919